# Geometry of N[C@H](NC=O)[C@@H]1C[C@@](N)(O)NCN1, C6H15N5O2, computed (gas phase, Å, at the energy minimum)

28
N[C@H](NC=O)[C@@H]1C[C@@](N)(O)NCN1 C6H15N5O2
C 0.471 1.289 -1.240
H -2.170 0.289 2.282
H 0.019 -1.343 -0.714
N 0.386 2.733 -1.107
C -1.149 0.139 1.937
H -1.335 0.493 -4.000
H -0.578 3.010 -0.962
H 1.705 -1.029 -0.264
H 1.432 -1.720 2.991
H 1.109 1.084 0.772
N 0.524 -3.029 1.328
O 0.431 1.498 -4.027
C 0.424 -1.588 1.358
H -0.455 0.571 2.674
C 0.666 -0.880 0.030
H 1.449 1.070 -1.667
N -0.530 0.715 -2.127
N -0.996 0.785 0.638
H -1.370 0.356 -1.701
H -1.116 -1.776 2.644
H -1.157 1.776 0.779
H 0.665 3.150 -1.986
H -0.228 -3.411 0.768
O 1.431 -1.116 2.241
H 1.405 -3.306 0.914
N -0.925 -1.286 1.778
C -0.475 0.916 -3.460
C 0.366 0.611 0.121

Rotational constants (GHz): 1.550, 0.441, 0.405